**Vibrations (calculated, isolated molecules, harmonic)**

**CO/C=C(/C=C\C(N)=O)N(C=O)[C@@]1(F)N[C@@H]1C, C10H14FN3O3**

Frequencies (harmonic, cm-1): 32, 34, 50, 65, 82, 92, 102, 116, 142, 154, 159, 187, 216, 236, 259, 278, 292, 334, 353, 401, 450, 458, 501, 520, 528, 535, 586, 594, 647, 667, 714, 732, 782, 806, 830, 874, 916, 939, 977, 986, 1017, 1030, 1035, 1040, 1085, 1110, 1136, 1174, 1181, 1184, 1205, 1230, 1247, 1273, 1308, 1336, 1356, 1368, 1394, 1422, 1430, 1449, 1484, 1487, 1498, 1506, 1514, 1527, 1649, 1672, 1722, 1744, 1766, 3035, 3051, 3056, 3108, 3128, 3139, 3155, 3168, 3176, 3180, 3191, 3468, 3498, 3674
Zero-point energy: 641 kJ/mol
Entropy at 298.15 K (vibrations below 60 cm^-1 counted as 60): 575.2 J/(mol K)
Rotational constants (GHz): 0.622, 0.367, 0.287

**CO/C=C(\CCO)n1nnc(NC(=O)c2cc(C)[nH]n2)n1, C11H15N7O3**

Frequencies (harmonic, cm-1): 16, 26, 29, 36, 48, 61, 68, 74, 100, 109, 121, 150, 156, 166, 225, 242, 256, 295, 324, 339, 353, 373, 390, 402, 426, 452, 478, 530, 542, 602, 619, 645, 672, 682, 699, 755, 759, 783, 808, 842, 871, 876, 900, 918, 994, 1008, 1016, 1034, 1041, 1070, 1073, 1091, 1123, 1125, 1142, 1180, 1185, 1194, 1223, 1230, 1240, 1260, 1281, 1284, 1313, 1358, 1370, 1380, 1409, 1418, 1443, 1446, 1452, 1469, 1477, 1489, 1496, 1499, 1507, 1514, 1523, 1525, 1574, 1614, 1621, 1742, 1772, 3007, 3031, 3048, 3058, 3086, 3103, 3113, 3114, 3150, 3166, 3189, 3282, 3597, 3668, 3758
Zero-point energy: 740 kJ/mol
Entropy at 298.15 K (vibrations below 60 cm^-1 counted as 60): 637.8 J/(mol K)
Rotational constants (GHz): 0.954, 0.114, 0.104

**CO/C=C(/Cl)[C@@]12CC[C@@H]1C[C@@H](OC)CS2, C11H17ClO2S**

Frequencies (harmonic, cm-1): 28, 39, 48, 82, 118, 126, 158, 167, 180, 192, 210, 218, 271, 288, 304, 318, 360, 372, 417, 438, 470, 479, 534, 600, 604, 671, 783, 791, 808, 844, 856, 890, 899, 948, 957, 993, 1012, 1036, 1061, 1075, 1104, 1134, 1147, 1150, 1170, 1182, 1184, 1190, 1194, 1221, 1229, 1253, 1262, 1266, 1268, 1282, 1317, 1334, 1370, 1382, 1390, 1416, 1465, 1480, 1481, 1483, 1493, 1500, 1503, 1504, 1514, 1517, 1709, 2992, 3001, 3024, 3044, 3050, 3056, 3059, 3067, 3078, 3095, 3101, 3115, 3128, 3137, 3140, 3158, 3169
Zero-point energy: 701 kJ/mol
Entropy at 298.15 K (vibrations below 60 cm^-1 counted as 60): 535.5 J/(mol K)
Rotational constants (GHz): 0.655, 0.362, 0.303

**CO/C=C(/Cl)[C@@]12CC[C@H]1C[C@@H](OC)CS2, C11H17ClO2S**

Frequencies (harmonic, cm-1): 37, 43, 61, 83, 132, 143, 158, 180, 188, 206, 217, 247, 285, 296, 308, 333, 359, 366, 420, 437, 452, 488, 530, 565, 586, 690, 768, 811, 835, 852, 869, 882, 899, 915, 969, 987, 1011, 1031, 1065, 1078, 1094, 1120, 1137, 1151, 1162, 1178, 1183, 1184, 1201, 1223, 1234, 1248, 1259, 1263, 1267, 1282, 1305, 1322, 1373, 1391, 1395, 1458, 1463, 1480, 1482, 1492, 1502, 1503, 1506, 1513, 1514, 1517, 1698, 2982, 3002, 3007, 3025, 3042, 3059, 3061, 3075, 3083, 3096, 3112, 3137, 3140, 3152, 3154, 3155, 3161
Zero-point energy: 702 kJ/mol
Entropy at 298.15 K (vibrations below 60 cm^-1 counted as 60): 530.0 J/(mol K)
Rotational constants (GHz): 0.604, 0.389, 0.330

**CO/C=C(/Cl)[C@@]12CC[C@H]1C[C@H](OC)CS2, C11H17ClO2S**

Frequencies (harmonic, cm-1): 28, 61, 67, 89, 120, 147, 155, 169, 176, 214, 229, 249, 286, 311, 327, 342, 375, 384, 434, 458, 466, 518, 537, 595, 638, 669, 723, 792, 811, 858, 864, 890, 899, 906, 965, 995, 1016, 1027, 1044, 1066, 1079, 1118, 1147, 1154, 1173, 1178, 1182, 1184, 1190, 1218, 1241, 1249, 1261, 1267, 1270, 1288, 1323, 1342, 1363, 1372, 1375, 1458, 1461, 1478, 1481, 1491, 1494, 1499, 1500, 1513, 1514, 1523, 1684, 2960, 2994, 3023, 3043, 3045, 3061, 3064, 3072, 3079, 3096, 3108, 3131, 3135, 3146, 3156, 3156, 3161
Zero-point energy: 702 kJ/mol
Entropy at 298.15 K (vibrations below 60 cm^-1 counted as 60): 526.2 J/(mol K)
Rotational constants (GHz): 0.717, 0.376, 0.326

**CO/C=C/[C@@](C)(Cl)c1nnn[nH]1, C6H9ClN4O**

Frequencies (harmonic, cm-1): 40, 60, 79, 92, 173, 192, 257, 269, 277, 297, 307, 329, 372, 410, 485, 544, 624, 672, 735, 741, 792, 824, 970, 984, 997, 1004, 1064, 1071, 1080, 1097, 1140, 1184, 1210, 1228, 1262, 1278, 1312, 1372, 1385, 1415, 1447, 1477, 1489, 1496, 1505, 1515, 1582, 1702, 3027, 3055, 3097, 3147, 3148, 3169, 3204, 3207, 3657
Zero-point energy: 422 kJ/mol
Entropy at 298.15 K (vibrations below 60 cm^-1 counted as 60): 455.8 J/(mol K)
Rotational constants (GHz): 1.029, 0.615, 0.477